Bonds broken and formed (computed, gas phase, 298.15 K, bond dissociation enthalpies in kcal/mol, from a machine-learned potential, ±0.5 kcal/mol):

ON=Cc1ccoc1 + Cl (hydrogen chloride) -> ON=C(Cl)c1ccoc1 + [H][H] (hydrogen): ΔH 14.4 kcal/mol
  broken: C-H in ON=Cc1ccoc1 105.3, Cl-H in Cl (hydrogen chloride) 103.0
  formed: C-Cl in ON=C(Cl)c1ccoc1 89.8, H-H in [H][H] (hydrogen) 104.1

ON=Cc1cnoc1 + S (hydrogen sulfide) -> ON=CS + c1cnoc1: ΔH 5.6 kcal/mol
  broken: C-C in ON=Cc1cnoc1 120.6, S-H in S (hydrogen sulfide) 90.9
  formed: C-S in ON=CS 84.3, C-H in c1cnoc1 121.6

ON=Cc1cscn1 + BrBr (bromine) -> Brc1cscn1 + ON=CBr: ΔH 3.5 kcal/mol
  broken: C-C in ON=Cc1cscn1 114.6, Br-Br in BrBr (bromine) 46.0
  formed: C-Br in Brc1cscn1 81.9, C-Br in ON=CBr 75.2